Calculated enthalpies of homolysis (gas phase, 298.15 K, some bonds left out, machine-learned potential, ±0.7 kcal/mol):

**NC(=O)N(O)c1ccnc(C(=C(Cl)c2nnc(O)s2)C(F)F)c1**

bond: radicals formed | enthalpy of homolysis (kcal/mol)
- C-N: [NH2] + O=[C]N(O)c1ccnc(C(=C(Cl)c2nnc(O)s2)C(F)F)c1 | 100.5
- C-N: N[C]=O + O[N]c1ccnc(C(=C(Cl)c2nnc(O)s2)C(F)F)c1 | 68.9
- N-O: NC(=O)[N]c1ccnc(C(=C(Cl)c2nnc(O)s2)C(F)F)c1 + [OH] | 57.8
- C-N: NC(=O)[N]O + Oc1nnc(C(Cl)=C(c2c[c]ccn2)C(F)F)s1 | 81.8
- C-C: NC(=O)N(O)c1c[c]ncc1 + Oc1nnc(C(Cl)=[C]C(F)F)s1 | 112.8
- C-Cl: NC(=O)N(O)c1ccnc(C(=[C]c2nnc(O)s2)C(F)F)c1 + [Cl] | 84.2
- C-C: NC(=O)N(O)c1ccnc(C(=[C]Cl)C(F)F)c1 + Oc1nn[c]s1 | 112.9
- C-O: NC(=O)N(O)c1ccnc(C(=C(Cl)c2nn[c]s2)C(F)F)c1 + [OH] | 115.1
- C-C: NC(=O)N(O)c1ccnc([C]=C(Cl)c2nnc(O)s2)c1 + F[CH]F | 94.6
- C-F: NC(=O)N(O)c1ccnc(C([CH]F)=C(Cl)c2nnc(O)s2)c1 + [F] | 99.9
- O-H: NC(=O)N([O])c1ccnc(C(=C(Cl)c2nnc(O)s2)C(F)F)c1 + [H] | 75.8
- C-H: NC(=O)N(O)c1[c]cnc(C(=C(Cl)c2nnc(O)s2)C(F)F)c1 + [H] | 115.5
- C-H: NC(=O)N(O)c1c[c]nc(C(=C(Cl)c2nnc(O)s2)C(F)F)c1 + [H] | 108.1
- O-H: NC(=O)N(O)c1ccnc(C(=C(Cl)c2nnc([O])s2)C(F)F)c1 + [H] | 85.2
- C-H: NC(=O)N(O)c1ccnc(C([C](F)F)=C(Cl)c2nnc(O)s2)c1 + [H] | 87.9
- C-H: NC(=O)N(O)c1[c]c(C(=C(Cl)c2nnc(O)s2)C(F)F)ncc1 + [H] | 110.3

**NC(=O)N1CC1(N)C(OCc1ccccc1)c1ncon1**

- C-N: [NH2] + NC1(C(OCc2ccccc2)c2ncon2)CN1[C]=O | 101.2
- C-N: N[C]=O + NC1(C(OCc2ccccc2)c2ncon2)C[N]1 | 87.2
- C-N: NC(=O)N1C[C]1C(OCc1ccccc1)c1ncon1 + [NH2] | 94.7
- C-C: N[C]1CN1C(N)=O + [CH](OCc1ccccc1)c1ncon1 | 82.6
- C-O: NC(=O)N1CC1(N)[CH]c1ncon1 + [O]Cc1ccccc1 | 76.0
- C-O: NC(=O)N1CC1(N)C([O])c1ncon1 + [CH2]c1ccccc1 | 76.9
- C-C: [CH2]OC(c1ncon1)C1(N)CN1C(N)=O + [c]1ccccc1 | 102.5
- C-C: NC(=O)N1CC1(N)[CH]OCc1ccccc1 + [c]1ncon1 | 105.1
- N-H: [NH]C(=O)N1CC1(N)C(OCc1ccccc1)c1ncon1 + [H] | 111.8
- C-H: NC(=O)N1[CH]C1(N)C(OCc1ccccc1)c1ncon1 + [H] | 105.0
- N-H: [NH]C1(C(OCc2ccccc2)c2ncon2)CN1C(N)=O + [H] | 99.3
- C-H: NC(=O)N1CC1(N)[C](OCc1ccccc1)c1ncon1 + [H] | 84.9
- C-H: NC(=O)N1CC1(N)C(O[CH]c1ccccc1)c1ncon1 + [H] | 84.3
- C-H: NC(=O)N1CC1(N)C(OCc1[c]cccc1)c1ncon1 + [H] | 113.1
- C-H: NC(=O)N1CC1(N)C(OCc1c[c]ccc1)c1ncon1 + [H] | 112.7
- C-H: NC(=O)N1CC1(N)C(OCc1cc[c]cc1)c1ncon1 + [H] | 112.7
- C-H: NC(=O)N1CC1(N)C(OCc1ccccc1)c1n[c]on1 + [H] | 119.1

**NC(=O)N1CCNC1**

- C-N: [NH2] + O=[C]N1CCNC1 | 96.5
- C-N: N[C]=O + C1CNC[N]1 | 87.3
- N-H: [NH]C(=O)N1CCNC1 + [H] | 107.5
- C-H: NC(=O)N1[CH]CNC1 + [H] | 91.6
- C-H: NC(=O)N1C[CH]NC1 + [H] | 93.4
- N-H: NC(=O)N1CC[N]C1 + [H] | 93.7
- C-H: NC(=O)N1[CH]NCC1 + [H] | 90.1